Distorted molecules, computed positions (Å), relaxed positions (Å), forces (eV/Å, ±0.009) and work on the way back, half of force times distance (eV). Atoms in the order of the SMILES, hydrogens last

CSC[C@H](CO)c1ccc(C)cc1:

29
positions, relaxed positions, forces, work
C 0.45 2.27 -1.80 0.49 2.25 -1.72 -0.50 -2.79 4.72 0.21
S -1.24 1.89 -2.25 -1.19 1.95 -2.29 0.60 0.67 -2.43 0.08
C -2.07 1.54 -0.77 -2.04 1.52 -0.76 0.58 0.85 2.24 0.01
C -1.90 0.08 -0.32 -1.94 0.05 -0.34 -0.91 -0.04 -0.28 0.02
C -2.84 -0.19 0.83 -2.89 -0.21 0.84 -2.30 -0.31 1.47 0.07
O -2.90 -1.58 1.23 -2.90 -1.56 1.23 1.96 0.65 -0.20 0.01
C -0.48 -0.35 -0.02 -0.53 -0.36 -0.01 -1.81 1.61 1.86 0.05
C 0.12 -1.26 -0.78 0.16 -1.26 -0.82 3.08 -2.58 -2.45 0.11
C 1.50 -1.65 -0.52 1.48 -1.60 -0.54 -0.87 2.74 2.79 0.05
C 2.22 -1.07 0.62 2.15 -1.06 0.56 -5.70 0.10 -2.04 0.26
C 3.59 -1.39 0.83 3.59 -1.40 0.83 2.64 -1.53 1.46 0.01
C 1.41 -0.19 1.46 1.45 -0.18 1.38 3.00 -0.91 -0.30 0.07
C 0.13 0.16 1.15 0.13 0.17 1.10 -0.19 0.35 -0.42 0.01
H 0.45 2.93 -0.91 0.49 2.94 -0.88 -0.10 -0.06 -0.56 -0.01
H 0.98 1.32 -1.41 1.00 1.33 -1.43 -0.74 1.41 -0.92 0.01
H 1.02 2.70 -2.52 1.02 2.70 -2.55 1.21 1.22 -2.54 0.04
H -1.69 2.25 0.04 -1.67 2.18 0.04 -0.50 -0.84 -0.81 0.02
H -3.11 1.82 -0.96 -3.08 1.78 -0.93 0.15 -0.42 0.19 0.01
H -2.25 -0.54 -1.15 -2.29 -0.56 -1.18 0.02 0.00 0.05 0.00
H -3.91 -0.04 0.56 -3.91 0.03 0.55 0.80 0.39 -0.33 0.02
H -2.71 0.44 1.76 -2.62 0.44 1.68 0.44 -0.40 -1.00 0.06
H -1.94 -1.77 1.36 -1.99 -1.82 1.43 -0.91 -0.48 0.11 0.04
H -0.34 -1.67 -1.72 -0.34 -1.68 -1.68 0.31 0.54 1.27 0.02
H 2.03 -2.26 -1.17 2.00 -2.30 -1.19 0.56 -1.03 -0.93 0.02
H 3.87 -1.34 1.91 3.81 -1.31 1.89 -0.26 -0.19 -0.65 0.01
H 4.26 -0.70 0.36 4.25 -0.73 0.29 0.30 0.42 -0.46 0.01
H 3.85 -2.42 0.46 3.81 -2.42 0.52 -0.25 0.94 0.36 0.02
H 1.98 0.23 2.30 1.94 0.25 2.25 -0.74 -0.05 -0.23 0.02
H -0.40 0.91 1.73 -0.38 0.86 1.76 0.12 -0.28 0.01 0.01

Sum of the work: 1.25 eV. Energy above the relaxed shape: 1.26 eV

C=C(C)/C=C\C(=O)CNC(C)=O:

25
positions, relaxed positions, forces, work
C 4.23 1.59 0.13 4.23 1.59 0.13 0.00 0.01 0.02 0.00
C 2.99 1.08 0.01 2.99 1.08 0.01 -0.08 -0.01 0.04 0.00
C 2.48 0.59 -1.31 2.48 0.59 -1.31 -2.69 0.14 2.32 0.00
C 2.21 0.96 1.24 2.21 0.96 1.24 0.01 0.01 0.02 0.00
C 0.92 0.64 1.46 0.92 0.64 1.46 0.02 0.00 -0.01 0.00
C -0.17 0.44 0.48 -0.17 0.44 0.48 -0.02 -0.01 0.00 0.00
O -0.28 1.07 -0.55 -0.28 1.07 -0.55 0.00 0.01 -0.01 0.00
C -1.21 -0.57 0.89 -1.21 -0.57 0.89 -0.02 -0.01 0.02 0.00
N -2.22 -0.66 -0.11 -2.22 -0.66 -0.11 0.03 0.02 0.01 0.00
C -3.26 -1.53 0.01 -3.26 -1.53 0.01 -0.03 0.00 -0.03 0.00
C -4.26 -1.52 -1.12 -4.26 -1.52 -1.12 0.03 -0.02 0.02 0.00
O -3.37 -2.26 0.98 -3.37 -2.26 0.98 0.00 -0.01 0.01 0.00
H 4.87 1.70 -0.74 4.87 1.70 -0.74 0.01 0.01 -0.01 0.00
H 4.61 1.92 1.08 4.61 1.92 1.08 0.00 -0.01 -0.02 0.00
H 3.24 0.55 -1.97 3.31 0.55 -2.03 2.85 -0.14 -2.45 0.17
H 2.06 -0.40 -1.22 2.06 -0.40 -1.22 -0.05 0.01 0.04 0.00
H 1.70 1.24 -1.70 1.70 1.24 -1.70 -0.04 -0.01 0.05 0.00
H 2.81 1.12 2.14 2.81 1.12 2.14 -0.01 0.00 -0.01 0.00
H 0.62 0.51 2.49 0.62 0.51 2.49 0.00 0.00 0.01 0.00
H -0.73 -1.54 1.06 -0.73 -1.54 1.06 0.00 0.00 0.00 0.00
H -1.63 -0.28 1.86 -1.63 -0.28 1.86 0.01 0.00 -0.02 0.00
H -2.12 -0.05 -0.91 -2.12 -0.05 -0.91 0.00 -0.01 0.00 0.00
H -5.23 -1.21 -0.72 -5.23 -1.21 -0.72 -0.02 0.01 0.00 0.00
H -3.98 -0.85 -1.93 -3.98 -0.85 -1.93 0.00 0.01 0.00 0.00
H -4.36 -2.53 -1.50 -4.36 -2.53 -1.50 0.00 0.00 0.00 0.00

Sum of the work: 0.17 eV. Energy above the relaxed shape: 0.15 eV

OB(O)c1cnn[nH]1:

12
positions, relaxed positions, forces, work
O -1.25 1.78 0.05 -1.06 1.81 0.07 23.03 -10.47 -1.34 2.02
B -0.89 0.36 0.46 -1.01 0.45 0.25 -5.09 6.61 -3.09 0.93
O -1.99 -0.32 0.69 -2.05 -0.32 0.67 -3.57 -1.52 1.73 0.09
C 0.30 -0.16 -0.18 0.33 -0.24 -0.07 1.28 4.52 0.18 -0.15
C 0.76 -1.31 -0.13 0.78 -1.54 -0.03 -0.99 -17.26 1.77 2.06
N 2.02 -1.58 -0.45 2.08 -1.58 -0.42 2.01 0.35 -0.41 0.05
N 2.55 -0.31 -0.71 2.47 -0.37 -0.70 -0.77 -4.40 0.36 0.16
N 1.51 0.33 -0.52 1.43 0.44 -0.49 -0.60 13.05 -0.96 0.73
H -1.94 2.07 0.13 -1.89 2.23 0.27 -20.65 8.32 2.67 0.34
H -2.94 0.10 0.79 -2.87 0.13 0.86 3.64 -1.01 -0.29 0.10
H 0.13 -2.47 0.14 0.25 -2.43 0.25 1.75 4.02 -0.71 0.15
H 1.59 1.41 -0.61 1.53 1.42 -0.65 -0.04 -2.21 0.07 -0.01

Sum of the work: 6.47 eV. Energy above the relaxed shape: 6.23 eV